Computed positions (Å), a relaxed molecule. Atoms in no particular order

C1: at (2.172, -1.654, -2.005)
H2: at (2.672, -2.316, -1.315)
C3: at (1.347, -0.693, -1.599)
H4: at (-3.489, 1.959, 1.010)
C5: at (-2.679, 1.237, 0.940)
C6: at (-0.071, 0.674, 1.469)
H7: at (-2.516, 0.981, -0.103)
O8: at (1.630, -1.182, 0.726)
H9: at (0.839, 0.937, 2.004)
H10: at (-0.477, -0.245, 1.887)
H11: at (0.842, -0.027, -2.281)
O12: at (0.228, 0.459, 0.078)
Br13: at (2.550, -1.967, -3.809)
C14: at (1.113, -0.530, -0.147)
S15: at (-1.216, 2.023, 1.636)
H16: at (-2.944, 0.348, 1.509)

Bonds of each atom but hydrogen, with their lengths:
C1: H2 1.079, C3 1.330, Br13 1.870
C3: C1 1.330, H11 1.079, C14 1.480
C5: H4 1.087, H7 1.086, S15 1.801, H16 1.088
C6: H9 1.088, H10 1.088, O12 1.439, S15 1.777
O8: C14 1.206
O12: C6 1.439, C14 1.346
Br13: C1 1.870
C14: C3 1.480, O8 1.206, O12 1.346
S15: C5 1.801, C6 1.777

Double bonds: C1=C3, O8=C14

C3=C1 E: C14 and Br13 on opposite sides

SMILES: CSCOC(=O)/C=C/Br

Atoms in the order of the SMILES: C5, S15, C6, O12, C14, O8, C3, C1, Br13